Calculated bonds broken and formed (isolated molecules, 298.15 K, bond dissociation enthalpies in kJ/mol, machine-learned potential, ±2 kJ/mol):

Nc1ccc(S)o1 + hydrogen peroxide (OO) → Oc1ccc(S)o1 + hydroxylamine (NO): ΔH -80.1 kJ/mol
  broken: C-N in Nc1ccc(S)o1 466.0, O-O in hydrogen peroxide (OO) 209.5
  formed: C-O in Oc1ccc(S)o1 489.7, N-O in hydroxylamine (NO) 265.9